# Computed geometry (gas phase, Å, at the energy minimum)

41
C13H21F3N2OS
N -0.84 0.74 0.89
C 1.38 2.04 -0.79
F -2.76 1.25 -1.33
H 0.41 -0.90 0.74
H 2.22 2.28 -0.14
C -0.12 0.33 -1.78
C 1.44 -0.54 3.27
C 1.02 0.56 -0.71
H -0.15 -1.88 2.68
H -2.60 0.64 1.94
H -0.02 -1.59 4.40
C 2.29 -0.24 -1.01
N -1.25 -1.84 -1.14
H -0.78 0.90 3.69
H 1.66 2.30 -1.81
H 0.77 0.40 -5.15
H 3.04 -0.02 -0.26
H 0.53 2.68 -0.50
C 0.38 0.73 -4.20
O 0.04 -2.38 -1.13
H 2.68 0.04 -1.99
H 0.82 -1.08 -3.22
H -1.92 -0.91 1.52
H -0.77 1.73 1.09
C -1.11 -0.06 3.32
H 1.74 -0.03 4.19
C -1.67 0.08 1.90
H 2.14 -1.36 3.11
C 0.48 0.19 0.69
H -0.03 1.72 -4.14
H -0.13 -3.31 -0.97
S 1.68 0.71 1.98
H 2.10 -1.31 -1.02
C -1.25 -0.59 -1.40
H -1.94 -0.39 3.95
C -2.67 -0.07 -1.54
C 0.41 -0.08 -3.13
F -3.11 -0.29 -2.79
F -3.52 -0.66 -0.71
C 0.02 -1.09 3.42
H -0.59 1.30 -1.91

Structure: C=C[C@@H](/C(=N\O)C(F)(F)F)C(C)(C)[C@@H]1NCCCCS1

24
C7H11NO5
H 2.07 0.33 1.03
H -0.52 3.70 0.03
O 1.71 -2.95 0.47
C 0.79 -0.85 -0.26
N -0.22 -1.12 0.72
O 2.63 -1.92 -1.29
C -0.77 3.07 -0.82
C 1.73 -2.03 -0.30
O 0.69 1.63 -2.09
O 0.71 1.53 0.16
H -2.60 -0.29 2.33
C 1.59 0.42 0.05
H -0.02 -1.84 1.39
C 0.28 2.02 -1.03
H -2.13 -1.99 2.18
H 0.33 -0.73 -1.24
C -1.50 -0.68 0.56
H -1.70 2.55 -0.62
H 3.20 -2.70 -1.24
H -0.86 3.66 -1.73
H 2.34 0.59 -0.72
O -1.84 0.04 -0.37
H -3.43 -1.32 1.17
C -2.47 -1.12 1.63

Structure: CC(=O)N[C@@H](COC(C)=O)C(=O)O